# Bond strengths of CO (calculated, isolated molecules, 298.15 K, ±0.3 kcal/mol)

bond,radicals formed,bond dissociation enthalpy (kcal/mol)
C-O,[CH3] + [OH],91.8
C-H,[CH2]O + [H],96.0
O-H,C[O] + [H],104.7